A distorted molecule: calculated positions (bohr) and forces (hartree/bohr, ±0.00018); atoms in the order of the SMILES, hydrogens last

**C#CCCN(C)C(=O)CS**

Energy above the relaxed shape: 0.0221 hartree

C1: at (-4.086, 2.435, -4.362); force (-0.0002, 0.0001, -0.0006)
C2: at (-3.292, 2.965, -2.293); force (0.0018, -0.0070, 0.0075)
C3: at (-2.335, 3.533, 0.234); force (0.0071, -0.0007, 0.0223)
C4: at (-1.861, 1.215, 2.045); force (-0.0727, -0.0603, -0.1715)
N5: at (-0.079, -0.552, 0.730); force (0.0046, 0.0160, 0.0218)
C6: at (-0.898, -2.663, -0.826); force (-0.0039, 0.0021, 0.0037)
C7: at (2.385, 0.032, 1.107); force (0.0010, -0.0041, -0.0031)
O8: at (3.044, 1.872, 2.350); force (0.0000, 0.0001, 0.0010)
C9: at (4.360, -1.710, -0.011); force (0.0009, 0.0011, -0.0009)
S10: at (4.923, -4.405, 2.040); force (-0.0002, 0.0002, -0.0002)
H11: at (-4.788, 2.001, -6.190); force (0.0000, 0.0004, 0.0001)
H12: at (-0.539, 4.531, 0.098); force (-0.0004, 0.0018, -0.0015)
H13: at (-3.660, 4.776, 1.206); force (-0.0006, 0.0027, -0.0017)
H14: at (-1.284, 1.705, 3.687); force (0.0410, 0.0320, 0.1096)
H15: at (-3.710, 0.117, 2.008); force (0.0215, 0.0148, 0.0129)
H16: at (-0.656, -2.283, -2.835); force (0.0001, 0.0008, 0.0002)
H17: at (0.117, -4.377, -0.308); force (-0.0003, 0.0004, 0.0003)
H18: at (-2.898, -2.978, -0.485); force (-0.0001, 0.0001, -0.0001)
H19: at (6.086, -0.626, -0.233); force (0.0000, -0.0004, -0.0001)
H20: at (3.806, -2.491, -1.830); force (0.0003, -0.0001, 0.0002)
H21: at (5.446, -3.027, 4.094); force (0.0000, 0.0000, 0.0001)

Bond to hydrogen, length, relaxed length, force on H away from its neighbour:
C1–H11 2.006 2.006 -0.0002
C3–H12 2.059 2.059 0.0006
C3–H13 2.060 2.060 0.0012
C4–H14 1.808 2.055 0.1213
C4–H15 2.151 2.058 -0.0263
C6–H16 2.059 2.059 0.0000
C6–H17 2.058 2.058 -0.0004
C6–H18 2.053 2.053 0.0001
C9–H19 2.050 2.050 -0.0002
C9–H20 2.056 2.056 -0.0002
S10–H21 2.528 2.528 0.0001